Reaction enthalpies from bond strengths (calculated, gas phase, 298.15 K, bond dissociation enthalpies in kJ/mol, from a machine-learned potential, ±3 kJ/mol):

C=Cc1ccc2c(C(C)C)c[nH]c2c1 + N → CC(C)N + C=Cc1ccc2cc[nH]c2c1; broken C-C in C=Cc1ccc2c(C(C)C)c[nH]c2c1 451.0, N-H in N 448.6; formed C-N in CC(C)N 359.6, C-H in C=Cc1ccc2cc[nH]c2c1 501.6; ΔH 899.6 - 861.2 = 38.4 kJ/mol